# Computed heats of reaction (isolated molecules, 298.15 K, ±3 kJ/mol)

reaction: type; ΔH (kJ/mol); Gibbs energy of reaction (kJ/mol)
- O=C(CF)Nc1cccc([N+](=O)[O-])c1 + ClCl = O=C(CF)Nc1cccc([N+](=O)[O-])c1Cl + Cl: chlorination of the aromatic ring; -94; -91
- O=C(CF)Nc1cccc([N+](=O)[O-])c1 + C = CC(=O)Nc1cccc([N+](=O)[O-])c1 + CF: exchange of groups with methane; 18; 9
- O=C(CF)Nc1cccc([N+](=O)[O-])c1 + C = CCF + O=CNc1cccc([N+](=O)[O-])c1: exchange of groups with methane; 28; 19
- O=C(CF)Nc1cccc([N+](=O)[O-])c1 + 3 [H][H] = Nc1cccc(NC(=O)CF)c1 + 2 O: reduction of the nitro group with hydrogen; -463; -449
- O=C(CF)Nc1cccc([N+](=O)[O-])c1 + O[N+](=O)[O-] = O=C(CF)Nc1ccc([N+](=O)[O-])c([N+](=O)[O-])c1 + O: nitration of the aromatic ring with nitric acid; -80; -73
- O=C(CF)Nc1cccc([N+](=O)[O-])c1 + ClCl = O=C(Nc1cccc([N+](=O)[O-])c1)C(F)Cl + Cl: chlorination of a saturated carbon; -110; -107
- O=C(CF)Nc1cccc([N+](=O)[O-])c1 + O[N+](=O)[O-] = O=C(CF)Nc1cc([N+](=O)[O-])ccc1[N+](=O)[O-] + O: nitration of the aromatic ring with nitric acid; -108; -100
- O=C(CF)Nc1cccc([N+](=O)[O-])c1 + O = Nc1cccc([N+](=O)[O-])c1 + O=C(O)CF: hydrolysis of the C(=O)-N bond; 22; 14
- C=Cc1cccc2cc[nH]c12 + C=CC=C = C1=CCC(c2cccc3cc[nH]c23)CC1: Diels-Alder reaction with 1,3-butadiene; -157; -94
- C=Cc1cccc2cc[nH]c12 + Cl = ClCCc1cccc2cc[nH]c12: addition of hydrogen chloride to the C=C bond; -58; -11
- C=Cc1cccc2cc[nH]c12 + ClCl = C=Cc1cccc2cc(Cl)[nH]c12 + Cl: chlorination of the aromatic ring; -118; -115
- C=Cc1cccc2cc[nH]c12 + Br = BrCCc1cccc2cc[nH]c12: addition of hydrogen bromide to the C=C bond; -66; -22
- C=Cc1cccc2cc[nH]c12 + O[N+](=O)[O-] = C=Cc1cccc2cc([N+](=O)[O-])[nH]c12 + O: nitration of the aromatic ring with nitric acid; -127; -120
- C=Cc1cccc2cc[nH]c12 + O = CC(O)c1cccc2cc[nH]c12: addition of water to the C=C bond; -53; -5
- C=Cc1cccc2cc[nH]c12 + C = C=C + Cc1cccc2cc[nH]c12: exchange of groups with methane; 25; 21
- C=Cc1cccc2cc[nH]c12 + Cl = CC(Cl)c1cccc2cc[nH]c12: addition of hydrogen chloride to the C=C bond; -68; -22
- COC1COC(C)C1 + ClCl = COC1(Cl)COC(C)C1 + Cl: chlorination of a saturated carbon; -139; -136
- COC1COC(C)C1 + ClCl = COC1COC(C)C1Cl + Cl: chlorination of a saturated carbon; -125; -121
- NCOC(=O)COO + C = CCOO + NCOC=O: exchange of groups with methane; 35; 23
- NCOC(=O)COO + ClCl = NC(Cl)OC(=O)COO + Cl: chlorination of a saturated carbon; -124; -121
- NCOC(=O)COO + O = NCO + O=C(O)COO: hydrolysis of the C(=O)-O bond; 18; 13
- NCOC(=O)COO + CSC = NCOC(=O)CO + CS(C)=O: oxidation of dimethyl sulfide by the hydroperoxide; -193; -194
- NCOC(=O)COO + C = CC(=O)OCN + COO: exchange of groups with methane; 18; 3
- NCOC(=O)COO + [H][H] = NCOC(=O)CO + O: reduction of the hydroperoxide with hydrogen; -320; -332
- NCOC(=O)COO = NCOC(=O)C=O + O: loss of water from the hydroperoxide; -213; -262
- NCOC(=O)COO + ClCl = NCOC(=O)C(Cl)OO + Cl: chlorination of a saturated carbon; -107; -107
- CC(C)COC(=O)C(N)N + ClCl = CC(C)(Cl)COC(=O)C(N)N + Cl: chlorination of a saturated carbon; -135; -131
- CC(C)COC(=O)C(N)N + C = CC + CCCOC(=O)C(N)N: exchange of groups with methane; 20; 15
- CC(C)COC(=O)C(N)N + ClCl = CC(C)COC(=O)C(N)(N)Cl + Cl: chlorination of a saturated carbon; -148; -144
- CC(C)COC(=O)C(N)N + O = CC(C)CO + NC(N)C(=O)O: hydrolysis of the C(=O)-O bond; 16; 11
- O=C1CCC(Br)CC1C(F)(F)F + O = OC1(O)CCC(Br)CC1C(F)(F)F: hydration of the carbonyl group; -32; 17
- O=C1CCC(Br)CC1C(F)(F)F + CN = CN=C1CCC(Br)CC1C(F)(F)F + O: imine formation with methylamine; -4; 1
- O=C1CCC(Br)CC1C(F)(F)F + CO = COC1(O)CCC(Br)CC1C(F)(F)F: addition of methanol to the carbonyl group; -51; 6
- O=C1CCC(Br)CC1C(F)(F)F + N = NC1CCC(=O)C(C(F)(F)F)C1 + Br: exchange of bromine for amino; 16; 18
- O=C1CCC(Br)CC1C(F)(F)F + ClCl = O=C1C(Cl)CC(Br)CC1C(F)(F)F + Cl: chlorination of a saturated carbon; -111; -109
- O=C1CCC(Br)CC1C(F)(F)F = O=C1CC=CCC1C(F)(F)F + Br: loss of hydrogen bromide; 72; 25
- O=C1CCC(Br)CC1C(F)(F)F + [H][H] = OC1CCC(Br)CC1C(F)(F)F: hydrogenation of the C=O bond; -80; -42
- O=C1CCC(Br)CC1C(F)(F)F = O=C1CCC=CC1C(F)(F)F + Br: loss of hydrogen bromide; 73; 25
- COC(=O)CCC(C)C1CC1 + O = CC(CCC(=O)O)C1CC1 + CO: hydrolysis of the C(=O)-O bond; 20; 15
- COC(=O)CCC(C)C1CC1 + ClCl = COC(=O)CCC(C)C1(Cl)CC1 + Cl: chlorination of a saturated carbon; -128; -125
- COC(=O)CCC(C)C1CC1 + [H][H] = COC(=O)CCC(C)C(C)C: opening of the three-membered ring with hydrogen; -146; -114
- COC(=O)CCC(C)C1CC1 + C = CCCC(C)C1CC1 + COC=O: exchange of groups with methane; 45; 33
- COC(=O)CCC(C)C1CC1 + ClCl = COC(=O)CCC(CCl)C1CC1 + Cl: chlorination of a saturated carbon; -122; -119
- COC(=O)CCC(C)C1CC1 + C = CCC(C)C1CC1 + COC(C)=O: exchange of groups with methane; 15; 1
- COC(=O)CCC(C)C1CC1 + [H][H] = CCCC(C)CCC(=O)OC: opening of the three-membered ring with hydrogen; -144; -113
- CC(C)C(CO)CF + ClCl = CC(C)C(CO)C(F)Cl + Cl: chlorination of a saturated carbon; -129; -124
- CC(C)C(CO)CF = C=C(CF)C(C)C + O: loss of water; 30; -15
- CC(C)C(CO)CF + ClCl = CC(CCl)C(CO)CF + Cl: chlorination of a saturated carbon; -119; -115
- CC(C)C(CO)CF + C = CC(CO)CF + CCC: exchange of groups with methane; 9; 2
- CC(C)C(CO)CF + C = CC(C)CCO + CCF: exchange of groups with methane; 11; 1
- CC(C)C(CO)CF = CC(C)C(C=O)CF + [H][H]: loss of hydrogen from the alcohol; 74; 37